## Electron affinities of radicals, computed (gas phase, 298.15 K, from a machine-learned potential, ±1.9 kJ/mol)

{"radical": "FC(F)C1=NC=C[N]1", "anion": "FC(F)c1ncc[n-]1", "electron_affinity_kj_per_mol": 308.1}